Vibrations of C=C[C@@H](N/C=C/CC#N)c1ccc(C#N)cc1, C14H13N3, calculated (gas phase, harmonic)

Frequencies (harmonic, cm-1): 26, 32, 45, 64, 75, 101, 119, 132, 183, 198, 205, 257, 299, 326, 345, 359, 390, 396, 407, 476, 500, 537, 554, 567, 608, 652, 681, 728, 743, 768, 779, 837, 855, 869, 881, 955, 956, 964, 978, 983, 997, 1017, 1038, 1040, 1086, 1127, 1168, 1191, 1206, 1220, 1239, 1251, 1286, 1309, 1315, 1321, 1326, 1350, 1368, 1386, 1440, 1460, 1484, 1510, 1544, 1614, 1658, 1692, 1728, 2280, 2300, 2972, 3044, 3077, 3146, 3158, 3176, 3177, 3192, 3199, 3209, 3213, 3242, 3611
Zero-point energy: 6.460 eV
Entropy at 298.15 K (vibrations below 60 cm^-1 counted as 60): 545.3 J/(mol K)
Rotational constants (GHz): 0.583, 0.272, 0.203